# Calculated bond dissociation enthalpies (isolated molecules, 298.15 K, some bonds left out, machine-learned potential, ±2 kJ/mol)

## CC(c1ccccc1)N1CCc2cnc(C#CC3CC3)cc21

{"bond": "C-N", "radicals_formed": "C[CH]c1ccccc1 + C(#CC1CC1)c1cc2c(cn1)CC[N]2", "bond_dissociation_enthalpy_kj_per_mol": 260.4}
{"bond": "C-C", "radicals_formed": "[CH3] + C(#CC1CC1)c1cc2c(cn1)CCN2[CH]c1ccccc1", "bond_dissociation_enthalpy_kj_per_mol": 305.6}
{"bond": "C-H", "radicals_formed": "C[C](c1ccccc1)N1CCc2cnc(C#CC3CC3)cc21 + [H]", "bond_dissociation_enthalpy_kj_per_mol": 349.4}
{"bond": "C-H", "radicals_formed": "CC(c1ccccc1)N1C[CH]c2cnc(C#CC3CC3)cc21 + [H]", "bond_dissociation_enthalpy_kj_per_mol": 354.8}
{"bond": "C-H", "radicals_formed": "CC(c1ccccc1)N1[CH]Cc2cnc(C#CC3CC3)cc21 + [H]", "bond_dissociation_enthalpy_kj_per_mol": 378.3}
{"bond": "C-C", "radicals_formed": "C[CH]N1CCc2cnc(C#CC3CC3)cc21 + [c]1ccccc1", "bond_dissociation_enthalpy_kj_per_mol": 392.3}
{"bond": "C-H", "radicals_formed": "CC(c1ccccc1)N1CCc2cnc(C#C[C]3CC3)cc21 + [H]", "bond_dissociation_enthalpy_kj_per_mol": 405.0}
{"bond": "C-H", "radicals_formed": "[CH2]C(c1ccccc1)N1CCc2cnc(C#CC3CC3)cc21 + [H]", "bond_dissociation_enthalpy_kj_per_mol": 428.2}
{"bond": "C-H", "radicals_formed": "CC(c1ccccc1)N1CCc2[c]nc(C#CC3CC3)cc21 + [H]", "bond_dissociation_enthalpy_kj_per_mol": 448.0}
{"bond": "C-H", "radicals_formed": "CC(c1ccccc1)N1CCc2cnc(C#CC3[CH]C3)cc21 + [H]", "bond_dissociation_enthalpy_kj_per_mol": 455.2}
{"bond": "C-H", "radicals_formed": "CC(c1[c]cccc1)N1CCc2cnc(C#CC3CC3)cc21 + [H]", "bond_dissociation_enthalpy_kj_per_mol": 469.5}
{"bond": "C-H", "radicals_formed": "CC(c1c[c]ccc1)N1CCc2cnc(C#CC3CC3)cc21 + [H]", "bond_dissociation_enthalpy_kj_per_mol": 470.6}
{"bond": "C-H", "radicals_formed": "CC(c1cc[c]cc1)N1CCc2cnc(C#CC3CC3)cc21 + [H]", "bond_dissociation_enthalpy_kj_per_mol": 472.2}
{"bond": "C-H", "radicals_formed": "CC(c1ccccc1)N1CCc2cnc(C#CC3CC3)[c]c21 + [H]", "bond_dissociation_enthalpy_kj_per_mol": 475.7}
{"bond": "C-C", "radicals_formed": "CC(c1ccccc1)N1CCc2cn[c]cc21 + [C]#CC1CC1", "bond_dissociation_enthalpy_kj_per_mol": 549.2}
{"bond": "C-C", "radicals_formed": "[C]#Cc1cc2c(cn1)CCN2C(C)c1ccccc1 + [CH]1CC1", "bond_dissociation_enthalpy_kj_per_mol": 556.2}

## CC(=O)NC(=O)C(=O)C1CCC1

{"bond": "C-C", "radicals_formed": "CC(=O)N[C]=O + O=[C]C1CCC1", "bond_dissociation_enthalpy_kj_per_mol": 330.7}
{"bond": "C-H", "radicals_formed": "CC(=O)NC(=O)C(=O)[C]1CCC1 + [H]", "bond_dissociation_enthalpy_kj_per_mol": 369.2}
{"bond": "C-C", "radicals_formed": "[CH3] + O=[C]NC(=O)C(=O)C1CCC1", "bond_dissociation_enthalpy_kj_per_mol": 382.4}
{"bond": "C-H", "radicals_formed": "[CH2]C(=O)NC(=O)C(=O)C1CCC1 + [H]", "bond_dissociation_enthalpy_kj_per_mol": 408.7}
{"bond": "C-H", "radicals_formed": "CC(=O)NC(=O)C(=O)C1[CH]CC1 + [H]", "bond_dissociation_enthalpy_kj_per_mol": 418.9}
{"bond": "C-H", "radicals_formed": "CC(=O)NC(=O)C(=O)C1C[CH]C1 + [H]", "bond_dissociation_enthalpy_kj_per_mol": 419.2}
{"bond": "C-N", "radicals_formed": "CC([NH])=O + O=[C]C(=O)C1CCC1", "bond_dissociation_enthalpy_kj_per_mol": 425.7}
{"bond": "C-N", "radicals_formed": "C[C]=O + [NH]C(=O)C(=O)C1CCC1", "bond_dissociation_enthalpy_kj_per_mol": 435.4}
{"bond": "N-H", "radicals_formed": "CC(=O)[N]C(=O)C(=O)C1CCC1 + [H]", "bond_dissociation_enthalpy_kj_per_mol": 459.7}

## Oc1cc2ccccc2[nH]1

{"bond": "O-H", "radicals_formed": "[O]c1cc2ccccc2[nH]1 + [H]", "bond_dissociation_enthalpy_kj_per_mol": 289.6}
{"bond": "N-H", "radicals_formed": "OC1=Cc2ccccc2[N]1 + [H]", "bond_dissociation_enthalpy_kj_per_mol": 346.8}
{"bond": "C-H", "radicals_formed": "Oc1cc2c[c]ccc2[nH]1 + [H]", "bond_dissociation_enthalpy_kj_per_mol": 472.4}
{"bond": "C-H", "radicals_formed": "Oc1cc2[c]cccc2[nH]1 + [H]", "bond_dissociation_enthalpy_kj_per_mol": 472.8}
{"bond": "C-H", "radicals_formed": "Oc1cc2cc[c]cc2[nH]1 + [H]", "bond_dissociation_enthalpy_kj_per_mol": 473.2}
{"bond": "C-H", "radicals_formed": "Oc1cc2ccc[c]c2[nH]1 + [H]", "bond_dissociation_enthalpy_kj_per_mol": 474.9}
{"bond": "C-O", "radicals_formed": "[OH] + [c]1cc2ccccc2[nH]1", "bond_dissociation_enthalpy_kj_per_mol": 490.0}
{"bond": "C-H", "radicals_formed": "Oc1[c]c2ccccc2[nH]1 + [H]", "bond_dissociation_enthalpy_kj_per_mol": 504.7}

## CCc1cccc(NC(=O)CCO)c1

{"bond": "C-C", "radicals_formed": "[CH3] + [CH2]c1cccc(NC(=O)CCO)c1", "bond_dissociation_enthalpy_kj_per_mol": 325.7}
{"bond": "C-N", "radicals_formed": "CCc1cccc([NH])c1 + O=[C]CCO", "bond_dissociation_enthalpy_kj_per_mol": 355.3}
{"bond": "C-C", "radicals_formed": "[CH2]C(=O)Nc1cccc(CC)c1 + [CH2]O", "bond_dissociation_enthalpy_kj_per_mol": 357.4}
{"bond": "C-H", "radicals_formed": "C[CH]c1cccc(NC(=O)CCO)c1 + [H]", "bond_dissociation_enthalpy_kj_per_mol": 367.2}
{"bond": "C-C", "radicals_formed": "CCc1cccc(N[C]=O)c1 + [CH2]CO", "bond_dissociation_enthalpy_kj_per_mol": 377.0}
{"bond": "C-H", "radicals_formed": "CCc1cccc(NC(=O)C[CH]O)c1 + [H]", "bond_dissociation_enthalpy_kj_per_mol": 394.6}
{"bond": "C-H", "radicals_formed": "CCc1cccc(NC(=O)[CH]CO)c1 + [H]", "bond_dissociation_enthalpy_kj_per_mol": 399.9}
{"bond": "N-H", "radicals_formed": "CCc1cccc([N]C(=O)CCO)c1 + [H]", "bond_dissociation_enthalpy_kj_per_mol": 402.9}
{"bond": "C-O", "radicals_formed": "[CH2]CC(=O)Nc1cccc(CC)c1 + [OH]", "bond_dissociation_enthalpy_kj_per_mol": 406.2}
{"bond": "C-H", "radicals_formed": "[CH2]Cc1cccc(NC(=O)CCO)c1 + [H]", "bond_dissociation_enthalpy_kj_per_mol": 426.2}
{"bond": "C-C", "radicals_formed": "[CH2]C + O=C(CCO)Nc1c[c]ccc1", "bond_dissociation_enthalpy_kj_per_mol": 428.8}
{"bond": "O-H", "radicals_formed": "CCc1cccc(NC(=O)CC[O])c1 + [H]", "bond_dissociation_enthalpy_kj_per_mol": 446.9}
{"bond": "C-N", "radicals_formed": "CCc1c[c]ccc1 + [NH]C(=O)CCO", "bond_dissociation_enthalpy_kj_per_mol": 464.8}
{"bond": "C-H", "radicals_formed": "CCc1c[c]cc(NC(=O)CCO)c1 + [H]", "bond_dissociation_enthalpy_kj_per_mol": 471.7}
{"bond": "C-H", "radicals_formed": "CCc1[c]c(NC(=O)CCO)ccc1 + [H]", "bond_dissociation_enthalpy_kj_per_mol": 473.0}
{"bond": "C-H", "radicals_formed": "CCc1cc[c]c(NC(=O)CCO)c1 + [H]", "bond_dissociation_enthalpy_kj_per_mol": 474.0}
{"bond": "C-H", "radicals_formed": "CCc1[c]ccc(NC(=O)CCO)c1 + [H]", "bond_dissociation_enthalpy_kj_per_mol": 474.4}